# Electron affinities of radicals, computed (gas phase, 298.15 K, machine-learned potential, ±0.5 kcal/mol)

radical: anion, electron affinity (kcal/mol)
- COC(=O)CC=CC[NH]: COC(=O)CC=CC[NH-], 23.4
- COC(=O)[CH]C=CC1CC1: COC(=O)[CH-]C=CC1CC1, 36.7
- COC(=O)[CH]C=CC(C)C: COC(=O)[CH-]C=CC(C)C, 38.7
- COC(=O)[CH]C=CCN: COC(=O)[CH-]C=CCN, 42.6
- COC(=O)[CH]C=CCO: COC(=O)[CH-]C=CCO, 45.4
- [CH2]C(=O)C=CCC(=O)OC: [CH2-]C(=O)C=CCC(=O)OC, 49.7
- COC(=O)CC=CC[O]: COC(=O)CC=CC[O-], 51.5
- COC(=O)[CH]C=CC(C)=O: COC(=O)[CH-]C=CC(C)=O, 57.8
- COC(=O)[CH]C=CC=O: COC(=O)[CH-]C=CC=O, 62.9